Isomers (calculated, gas phase, 298.15 K, machine-learned potential, ±0.011 eV)

**C16H27NO3S2**

isomer: ΔH relative to the lowest isomer listed (eV)
- C[C@@H]1CO[C@@H](CCO)[C@H]1[C@](C)(C(N)=O)[C@]12CCS[C@H]1CCS2: 0.000
- C[C@@H]1CO[C@@H](CCO)[C@@H]1[C@](C)(C(N)=O)[C@]12CCS[C@H]1CCS2: 0.024
- C[C@@H]1CO[C@@H](CCO)[C@H]1[C@@](C)(C(N)=O)[C@@]12CCS[C@@H]1CCS2: 0.110
- C[C@@H]1CO[C@@H](CCO)[C@@H]1[C@@](C)(C(N)=O)[C@@]12CCS[C@H]1CCS2: 0.691

**C8H15NS**

- C=CCCN(C)/C=C/SC: 0.000
- C=CCCN(C)/C=C\SC: 0.108